Calculated tautomeric equilibria (isolated molecules, 298.15 K, ±1 to 3 kJ/mol):

| tautomer A | tautomer B | ΔH (A to B) (kJ/mol) | ΔG (A to B) (kJ/mol) |
| --- | --- | --- | --- |
| N=C(O)C1C=C(O)N(Br)CC1 | NC(=O)C1CCN(Br)C(=O)C1 | -125 | -126 |
| NC(O)=C1CCN(Br)C(=O)C1 | NC(=O)C1CCN(Br)C(=O)C1 | -96 | -95 |
| NC(O)=C1C=C(O)N(Br)CC1 | NC(=O)C1CCN(Br)C(=O)C1 | -156 | -156 |
| N=C(O)C1CCN(Br)C(=O)C1 | NC(=O)C1CCN(Br)C(=O)C1 | -52 | -51 |
| N=C(O)c1cccc(OCCc2ccccc2)c1 | NC(=O)c1cccc(OCCc2ccccc2)c1 | -52 | -51 |
| CC(C)c1cc2ccc(C(=N)O)cc2o1 | CC(C)c1cc2ccc(C(N)=O)cc2o1 | -48 | -48 |
| COC(O)=CCCCCC#N | COC(=O)CCCCCC#N | -107 | -103 |
| OC=C(O)F | O=C(F)CO | -102 | -103 |
| O=CC(O)F | O=C(F)CO | -52 | -54 |
| OC1=C(c2ccc(Cl)cc2)C(c2cccs2)CO1 | O=C1OCC(c2cccs2)C1c1ccc(Cl)cc1 | -76 | -75 |